## Isomers (computed, isolated molecules, 298.15 K)

### C15H16O2 (±3 kJ/mol)

| isomer | ΔH relative to the lowest isomer listed (kJ/mol) |
| --- | --- |
| CCOc1ccccc1[C@H](O)c1ccccc1 | 0.0 |
| COC(=O)[C@@H]1C=C[C@H](c2ccc(C)cc2)C=C1 | 23.7 |
| COC(=O)[C@@H]1C=C[C@H](Cc2ccccc2)C=C1 | 30.7 |

### C12H19N7O3 (±1.3 kJ/mol)

| isomer | ΔH relative to the lowest isomer listed (kJ/mol) |
| --- | --- |
| O=C(N[C@H](/C=N/O)N[C@@H]1CN[C@@H]2CCCC[C@H]21)c1nnon1 | 0.0 |
| O=C(N[C@H](/C=N/O)N[C@H]1CN[C@@H]2CCCC[C@@H]21)c1nnon1 | 4.7 |
| O=C(N[C@H](/C=N/O)N[C@H]1CN[C@H]2CCCC[C@@H]21)c1nnon1 | 7.9 |
| O=C(N[C@H](/C=N/O)N[C@@H]1CN[C@H]2CCCC[C@H]12)c1nnon1 | 17.2 |

### C11H11ClO4 (±3 kJ/mol)

| isomer | ΔH relative to the lowest isomer listed (kJ/mol) |
| --- | --- |
| CC(=O)O[C@H](Cc1ccc(Cl)cc1)C(=O)O | 0.0 |
| CC(=O)OC[C@H](C(=O)O)c1ccc(Cl)cc1 | 0.6 |
| O=C(O)CCC(=O)OCc1ccc(Cl)cc1 | 1.2 |
| COC(=O)[C@H](Cc1ccc(Cl)cc1)C(=O)O | 15.3 |

### C11H19F3 (±3 kJ/mol)

| isomer | ΔH relative to the lowest isomer listed (kJ/mol) |
| --- | --- |
| CC(C)(C)[C@H]1CCC[C@@H](C(F)(F)F)C1 | 0.0 |
| CC(C)(C)[C@@H]1CC[C@@H](C(F)(F)F)CC1 | 0.2 |
| CC(C)(C)[C@H]1CCCC[C@@H]1C(F)(F)F | 29.4 |
| CC(C)[C@H]1CCCC[C@@H](C(F)(F)F)C1 | 33.6 |